Bond strengths, computed (gas phase, 298.15 K, some bonds left out, from a machine-learned potential, ±0.5 kcal/mol)

C#CN1CCOC(c2ccccc2)C1:

bond	radicals formed	bond dissociation enthalpy (kcal/mol)
C-N	[C]#C + c1ccc(C2C[N]CCO2)cc1	114.1
C-H	[C]#CN1CCOC(c2ccccc2)C1 + hydrogen atom, [H]	113.7
C-H	C#CN1CCOC(c2cc[c]cc2)C1 + hydrogen atom, [H]	112.9
C-H	C#CN1CCOC(c2c[c]ccc2)C1 + hydrogen atom, [H]	112.6
C-H	C#CN1CCOC(c2[c]cccc2)C1 + hydrogen atom, [H]	112.5
C-C	C#CN1C[CH]OCC1 + phenyl radical, [c]1ccccc1	101.7
C-H	C#CN1C[CH]OC(c2ccccc2)C1 + hydrogen atom, [H]	97.6
C-H	C#CN1[CH]C(c2ccccc2)OCC1 + hydrogen atom, [H]	94.9
C-H	C#CN1[CH]COC(c2ccccc2)C1 + hydrogen atom, [H]	94.5
C-H	C#CN1CCO[C](c2ccccc2)C1 + hydrogen atom, [H]	87.0

CC(=O)NCC(O)CCC(N)=O:

bond	radicals formed	bond dissociation enthalpy (kcal/mol)
N-H	CC(=O)NCC(O)CCC([NH])=O + hydrogen atom, [H]	114.0
O-H	CC(=O)NCC([O])CCC(N)=O + hydrogen atom, [H]	108.3
C-N	CC(=O)NCC(O)CC[C]=O + amino radical, [NH2]	100.2
C-N	CC([NH])=O + [CH2]C(O)CCC(N)=O	99.8
C-H	[CH2]C(=O)NCC(O)CCC(N)=O + hydrogen atom, [H]	98.6
C-N	acetyl radical, C[C]=O + [NH]CC(O)CCC(N)=O	97.8
C-H	CC(=O)NCC(O)[CH]CC(N)=O + hydrogen atom, [H]	97.4
C-O	CC(=O)NC[CH]CCC(N)=O + hydroxyl radical, [OH]	96.8
C-H	CC(=O)N[CH]C(O)CCC(N)=O + hydrogen atom, [H]	93.4
C-H	CC(=O)NCC(O)C[CH]C(N)=O + hydrogen atom, [H]	93.0
C-C	[CH2]CC(O)CNC(C)=O + N[C]=O	90.4
C-C	[CH2]C(O)CNC(C)=O + [CH2]C(N)=O	90.3
C-H	CC(=O)NC[C](O)CCC(N)=O + hydrogen atom, [H]	90.3
C-C	methyl radical, [CH3] + NC(=O)CCC(O)CN[C]=O	88.8
C-C	CC(=O)NC[CH]O + [CH2]CC(N)=O	87.4
C-C	[CH2]NC(C)=O + NC(=O)CC[CH]O	81.0

N#CCSCF:

bond	radicals formed	bond dissociation enthalpy (kcal/mol)
C-C	[C]#N + [CH2]SCF	112.0
C-F	[CH2]SCC#N + fluorine atom, [F]	105.7
C-H	N#CCS[CH]F + hydrogen atom, [H]	97.3
C-H	N#C[CH]SCF + hydrogen atom, [H]	87.4
C-S	N#CC[S] + [CH2]F	77.1
C-S	[CH2]C#N + FC[S]	64.6

C=CCOCC=CN:

bond	radicals formed	bond dissociation enthalpy (kcal/mol)
C-H	C=CCOC[C]=CN + hydrogen atom, [H]	112.6
C-H	[CH]=CCOCC=CN + hydrogen atom, [H]	111.6
C-H	C=[C]COCC=CN + hydrogen atom, [H]	109.4
C-H	C=CCOCC=[C]N + hydrogen atom, [H]	108.1
C-N	[CH]=CCOCC=C + amino radical, [NH2]	104.1
C-C	[CH2]OCC=C + [CH]=CN	100.4
C-C	vinyl radical, [CH]=C + [CH2]OCC=CN	97.9
N-H	C=CCOCC=C[NH] + hydrogen atom, [H]	89.8
C-H	C=CCO[CH]C=CN + hydrogen atom, [H]	82.5
C-H	C=C[CH]OCC=CN + hydrogen atom, [H]	81.2
C-O	C=CC[O] + [CH2]C=CN	69.9
C-O	allyl radical, [CH2]C=C + NC=CC[O]	69.8

CCc1cc(NC(C)=O)ccc1[N+](=O)[O-]:

bond	radicals formed	bond dissociation enthalpy (kcal/mol)
C-H	CCc1cc(NC(C)=O)c[c]c1[N+](=O)[O-] + hydrogen atom, [H]	115.1
C-H	CCc1cc(NC(C)=O)[c]cc1[N+](=O)[O-] + hydrogen atom, [H]	113.9
C-H	CCc1[c]c(NC(C)=O)ccc1[N+](=O)[O-] + hydrogen atom, [H]	113.5
C-N	CCc1c[c]ccc1[N+](=O)[O-] + CC([NH])=O	110.8
C-C	ethyl radical, [CH2]C + CC(=O)Nc1c[c]c([N+](=O)[O-])cc1	103.0
C-H	[CH2]Cc1cc(NC(C)=O)ccc1[N+](=O)[O-] + hydrogen atom, [H]	102.2
N-H	CCc1cc([N]C(C)=O)ccc1[N+](=O)[O-] + hydrogen atom, [H]	98.3
C-H	[CH2]C(=O)Nc1ccc([N+](=O)[O-])c(CC)c1 + hydrogen atom, [H]	98.0
C-C	CCc1cc(N[C]=O)ccc1[N+](=O)[O-] + methyl radical, [CH3]	88.7
C-H	C[CH]c1cc(NC(C)=O)ccc1[N+](=O)[O-] + hydrogen atom, [H]	88.3
C-N	CCc1cc([NH])ccc1[N+](=O)[O-] + acetyl radical, C[C]=O	84.5
C-C	methyl radical, [CH3] + [CH2]c1cc(NC(C)=O)ccc1[N+](=O)[O-]	78.9
C-N	CCc1[c]ccc(NC(C)=O)c1 + O=[N+][O-]	72.7

CCOC(=O)NCS(C)(=O)=O:

bond	radicals formed	bond dissociation enthalpy (kcal/mol)
N-H	CCOC(=O)[N]CS(C)(=O)=O + hydrogen atom, [H]	111.0
C-H	[CH2]S(=O)(=O)CNC(=O)OCC + hydrogen atom, [H]	104.3
C-H	[CH2]COC(=O)NCS(C)(=O)=O + hydrogen atom, [H]	102.9
C-N	CCO[C]=O + CS(=O)(=O)C[NH]	102.7
C-O	CC[O] + CS(=O)(=O)CN[C]=O	101.3
C-N	CCOC([NH])=O + [CH2]S(C)(=O)=O	99.4
C-H	C[CH]OC(=O)NCS(C)(=O)=O + hydrogen atom, [H]	98.1
C-H	CCOC(=O)N[CH]S(C)(=O)=O + hydrogen atom, [H]	93.6
C-O	ethyl radical, [CH2]C + CS(=O)(=O)CNC([O])=O	91.7
C-C	methyl radical, [CH3] + [CH2]OC(=O)NCS(C)(=O)=O	90.8
C-S	CCOC(=O)NC[S](=O)=O + methyl radical, [CH3]	71.8
C-S	[CH2]NC(=O)OCC + C[S](=O)=O	66.3

CCC1CCCC(S)C1:

bond	radicals formed	bond dissociation enthalpy (kcal/mol)
C-H	[CH2]CC1CCCC(S)C1 + hydrogen atom, [H]	100.9
C-H	CCC1[CH]CCC(S)C1 + hydrogen atom, [H]	99.2
C-H	CCC1[CH]C(S)CCC1 + hydrogen atom, [H]	99.0
C-H	CCC1C[CH]CC(S)C1 + hydrogen atom, [H]	98.9
C-H	CCC1CC[CH]C(S)C1 + hydrogen atom, [H]	98.8
C-H	C[CH]C1CCCC(S)C1 + hydrogen atom, [H]	98.6
C-H	CC[C]1CCCC(S)C1 + hydrogen atom, [H]	97.3
C-H	CCC1CCC[C](S)C1 + hydrogen atom, [H]	93.1
C-C	methyl radical, [CH3] + [CH2]C1CCCC(S)C1	89.2
S-H	CCC1CCCC([S])C1 + hydrogen atom, [H]	87.7
C-C	ethyl radical, [CH2]C + SC1C[CH]CCC1	87.7
C-S	CCC1C[CH]CCC1 + sulfanyl radical, [SH]	75.0

C1CCC2SCC3CCCNC32CC1:

bond	radicals formed	bond dissociation enthalpy (kcal/mol)
C-H	[CH]1CNC23CCCCCC2SCC3C1 + hydrogen atom, [H]	98.2
C-H	[CH]1CCNC23CCCCCC2SCC13 + hydrogen atom, [H]	97.7
C-H	[CH]1CCCCC23NCCCC2CSC13 + hydrogen atom, [H]	97.3
C-H	[CH]1CCC2SCC3CCCNC32CC1 + hydrogen atom, [H]	95.7
C-H	[CH]1CCCC23NCCCC2CSC3C1 + hydrogen atom, [H]	94.5
C-H	[CH]1CCCC2SCC3CCCNC32C1 + hydrogen atom, [H]	94.4
N-H	C1CCC2SCC3CCC[N]C32CC1 + hydrogen atom, [H]	94.3
C-H	C1CCC2SC[C]3CCCNC32CC1 + hydrogen atom, [H]	94.2
C-H	[CH]1CCCCC2SCC3CCCNC132 + hydrogen atom, [H]	93.9
C-H	[CH]1CCC2CSC3CCCCCC23N1 + hydrogen atom, [H]	90.5
C-H	[CH]1SC2CCCCCC23NCCCC13 + hydrogen atom, [H]	89.9
C-H	C1CC[C]2SCC3CCCNC23CC1 + hydrogen atom, [H]	87.0